Reaction energies (computed, isolated molecules, 298.15 K, ±0.04 eV):

reaction	type	ΔH (eV)
CN(C)c1nccc(Cc2ccccc2)n1 + ClCl = CN(CCl)c1nccc(Cc2ccccc2)n1 + Cl	chlorination of a saturated carbon	-1.435
CN(C)c1nccc(Cc2ccccc2)n1 + O[N+](=O)[O-] = CN(C)c1nccc(Cc2ccc([N+](=O)[O-])cc2)n1 + O	nitration of the aromatic ring with nitric acid	-1.352
CN(C)c1nccc(Cc2ccccc2)n1 + ClCl = CN(C)c1ncc(Cl)c(Cc2ccccc2)n1 + Cl	chlorination of the aromatic ring	-1.218